**Computed enthalpies of homolysis of C=CNC(C)C=C (isolated molecules, 298.15 K, ±0.4 kcal/mol)**

bond	radicals formed	enthalpy of homolysis (kcal/mol)
C-N	vinyl radical ([CH]=C) + C=CC(C)[NH]	99.9
C-N	C=C[NH] + C=C[CH]C	56.7
C-C	C=C[CH]NC=C + methyl radical ([CH3])	67.7
C-C	C=CN[CH]C + vinyl radical ([CH]=C)	91.4
C-H	[CH]=CNC(C)C=C + hydrogen atom ([H])	112.7
C-H	C=[C]NC(C)C=C + hydrogen atom ([H])	106.4
N-H	C=C[N]C(C)C=C + hydrogen atom ([H])	85.7
C-H	C=CN[C](C)C=C + hydrogen atom ([H])	76.4
C-H	[CH2]C(C=C)NC=C + hydrogen atom ([H])	102.5
C-H	C=[C]C(C)NC=C + hydrogen atom ([H])	107.7
C-H	[CH]=CC(C)NC=C + hydrogen atom ([H])	111.3